**Calculated deprotonation enthalpy by substituent (isolated molecules, 298.15 K, from a machine-learned potential, ±0.5 kcal/mol)**

substituent,molecule,product,deprotonation enthalpy (kcal/mol)
methylthio,CSCC(N)CS(C)(=O)=O,CSCC([NH-])CS(C)(=O)=O,372.1
ethyl,CCCC(N)CS(C)(=O)=O,CCCC([NH-])CS(C)(=O)=O,375.4
chloro,CS(=O)(=O)CC(N)CCl,CS(=O)(=O)CC([NH-])CCl,367.4
methylsulfonyl,CS(=O)(=O)CC(N)CS(C)(=O)=O,CS(=O)(=O)CC([NH-])CS(C)(=O)=O,365.0
nitro,CS(=O)(=O)CC(N)C[N+](=O)[O-],CS(=O)(=O)CC([NH-])C[N+](=O)[O-],364.3
tert-butyl,CC(C)(C)CC(N)CS(C)(=O)=O,CC(C)(C)CC([NH-])CS(C)(=O)=O,378.3
hydroxymethyl,CS(=O)(=O)CC(N)CCO,CS(=O)(=O)CC([NH-])CCO,367.7
methoxycarbonyl,COC(=O)CC(N)CS(C)(=O)=O,COC(=O)CC([NH-])CS(C)(=O)=O,372.2